## Calculated isomers of C11H14F2N6O3S (isolated molecules, 298.15 K, machine-learned potential, ±0.3 kcal/mol)

isomer	ΔH relative to the lowest isomer listed (kcal/mol)
CS[C@@](Oc1cn([C@H](C)n2cnnn2)cn1)(OC(F)F)C(C)=O	0.2
CS[C@@](Oc1cn([C@@H](C)n2cnnn2)cn1)(OC(F)F)C(C)=O	0.0